Conformers of CN(C)/C(=N\O)c1cc(C(=O)O)cnc1OC(F)(F)F (calculated, isolated molecules, atoms numbered as in the SMILES, hydrogens last, ±0.1 kcal/mol):

conformer	shape	relative energy (kcal/mol)
1	C1-N2-C4-N5 -160°; C4-N5-O6-H27 177°; N2-C4-C7-C8 -122°; C8-C9-C10-O11 2°; C9-C10-O12-H29 -180°	0.00
2	C1-N2-C4-N5 55°; C4-N5-O6-H27 178°; N2-C4-C7-C8 -122°; C8-C9-C10-O11 179°; C9-C10-O12-H29 -180°	0.12
3	C1-N2-C4-N5 -75°; C4-N5-O6-H27 -14°; N2-C4-C7-C8 127°; C8-C9-C10-O11 -2°; C9-C10-O12-H29 180°	1.75
4	C1-N2-C4-N5 -133°; C4-N5-O6-H27 177°; N2-C4-C7-C8 52°; C8-C9-C10-O11 -2°; C9-C10-O12-H29 -180°	2.41
5	C1-N2-C4-N5 -19°; C4-N5-O6-H27 -177°; N2-C4-C7-C8 -50°; C8-C9-C10-O11 -180°; C9-C10-O12-H29 -180°	2.70